## Bond dissociation enthalpies (computed, isolated molecules, 298.15 K, from a machine-learned potential, ±0.4 kcal/mol)

### FCc1cnco1

bond: radicals formed; bond dissociation enthalpy (kcal/mol)
C-H: F[CH]c1cnco1 + hydrogen atom, [H]; 87.1
C-F: fluorine atom, [F] + [CH2]c1cnco1; 94.4
C-C: [CH2]F + [c]1cnco1; 111.6
C-H: FCc1cn[c]o1 + hydrogen atom, [H]; 119.2
C-H: FCc1[c]nco1 + hydrogen atom, [H]; 120.3

### N#CCc1cnco1

C-H: N#C[CH]c1cnco1 + hydrogen atom, [H]; 79.3
C-C: [C]#N + [CH2]c1cnco1; 101.7
C-C: [CH2]C#N + [c]1cnco1; 102.2
C-H: N#CCc1cn[c]o1 + hydrogen atom, [H]; 117.6
C-H: N#CCc1[c]nco1 + hydrogen atom, [H]; 118.3